Computed conformers of C[C@@H](c1cccnc1)[C@@H]1C[C@H]2CCCC[C@@]2(CN)N1 (gas phase, atoms numbered as in the SMILES, hydrogens last, machine-learned potential, ±0.1 kcal/mol):

| conformer | shape | ΔE (kcal/mol) |
| --- | --- | --- |
| 1 | C1-C2-C3-C4 58°; C1-C2-C9-C10 175°; C15-C16-C17-N18 177°; C16-C17-N18-H42 85°; C10 on C11 axial; C17 on C16 axial; N19 on C16 equatorial; hydrogen bond N19-H···N18 2.30 Å | 0.00 |
| 2 | C1-C2-C3-C4 36°; C1-C2-C9-C10 -73°; C15-C16-C17-N18 174°; C16-C17-N18-H42 -160°; C10 on C11 axial; C17 on C16 axial; N19 on C16 equatorial; hydrogen bond N19-H···N18 2.23 Å | 0.17 |
| 3 | C1-C2-C3-C4 62°; C1-C2-C9-C10 177°; C15-C16-C17-N18 54°; C16-C17-N18-H42 55°; C10 on C11 axial; C17 on C16 axial; N19 on C16 equatorial | 1.08 |
| 4 | C1-C2-C3-C4 59°; C1-C2-C9-C10 175°; C15-C16-C17-N18 58°; C16-C17-N18-H42 44°; C10 on C11 axial; C17 on C16 axial; N19 on C16 equatorial | 1.11 |
| 5 | C1-C2-C3-C4 -142°; C1-C2-C9-C10 -66°; C15-C16-C17-N18 57°; C16-C17-N18-H42 -74°; C10 on C11 axial; C17 on C16 axial; N19 on C16 equatorial | 1.15 |